Computed bond strengths (gas phase, 298.15 K, ±0.5 kcal/mol)

**Nc1ccc(F)s1**

bond: radicals formed | bond dissociation enthalpy (kcal/mol)
N-H: [NH]c1ccc(F)s1 + hydrogen atom, [H] | 79.2
C-N: amino radical, [NH2] + Fc1cc[c]s1 | 104.4
C-H: Nc1[c]cc(F)s1 + hydrogen atom, [H] | 115.8
C-H: Nc1c[c]c(F)s1 + hydrogen atom, [H] | 117.4
C-F: Nc1cc[c]s1 + fluorine atom, [F] | 123.4

**O=C(O)c1ccc(C(=O)O)s1**

C-O: O=[C]c1ccc(C(=O)O)s1 + hydroxyl radical, [OH] | 108.6
C-C: O=[C]O + O=C(O)c1cc[c]s1 | 110.0
O-H: [O]C(=O)c1ccc(C(=O)O)s1 + hydrogen atom, [H] | 111.0
C-H: O=C(O)c1[c]cc(C(=O)O)s1 + hydrogen atom, [H] | 117.2

**O=Cc1ccc(C=O)s1**

C-H: O=[C]c1ccc(C=O)s1 + hydrogen atom, [H] | 90.6
C-C: formyl radical, [CH]=O + O=Cc1cc[c]s1 | 102.3
C-H: O=Cc1[c]cc(C=O)s1 + hydrogen atom, [H] | 116.2

**O=Cc1ccc(CO)s1**

C-O: [CH2]c1ccc(C=O)s1 + hydroxyl radical, [OH] | 76.5
C-H: O=Cc1ccc([CH]O)s1 + hydrogen atom, [H] | 79.4
C-H: O=[C]c1ccc(CO)s1 + hydrogen atom, [H] | 89.8
C-C: O=Cc1cc[c]s1 + [CH2]O | 103.1
C-C: formyl radical, [CH]=O + OCc1cc[c]s1 | 103.5
O-H: [O]Cc1ccc(C=O)s1 + hydrogen atom, [H] | 105.4
C-H: O=Cc1c[c]c(CO)s1 + hydrogen atom, [H] | 115.3
C-H: O=Cc1[c]cc(CO)s1 + hydrogen atom, [H] | 115.8

**2-formylthiophene, O=Cc1cccs1**

C-H: O=[C]c1cccs1 + hydrogen atom, [H] | 90.3
C-C: formyl radical, [CH]=O + [c]1cccs1 | 104.5
C-H: O=Cc1c[c]cs1 + hydrogen atom, [H] | 115.9
C-H: O=Cc1[c]ccs1 + hydrogen atom, [H] | 116.0
C-H: O=Cc1cc[c]s1 + hydrogen atom, [H] | 117.4

**O=[N+]([O-])c1ccc(-c2ccccc2)s1**

C-N: O=[N+][O-] + [c]1ccc(-c2ccccc2)s1 | 74.9
C-H: O=[N+]([O-])c1ccc(-c2[c]cccc2)s1 + hydrogen atom, [H] | 112.8
C-H: O=[N+]([O-])c1ccc(-c2c[c]ccc2)s1 + hydrogen atom, [H] | 113.0
C-H: O=[N+]([O-])c1ccc(-c2cc[c]cc2)s1 + hydrogen atom, [H] | 113.3
C-H: O=[N+]([O-])c1c[c]c(-c2ccccc2)s1 + hydrogen atom, [H] | 115.7
C-H: O=[N+]([O-])c1[c]cc(-c2ccccc2)s1 + hydrogen atom, [H] | 118.3
C-C: O=[N+]([O-])c1cc[c]s1 + phenyl radical, [c]1ccccc1 | 123.7

**O=[N+]([O-])c1ccc(Cc2ccccc2)s1**

C-N: O=[N+][O-] + [c]1ccc(Cc2ccccc2)s1 | 75.1
C-H: O=[N+]([O-])c1ccc([CH]c2ccccc2)s1 + hydrogen atom, [H] | 78.3
C-C: [CH2]c1ccc([N+](=O)[O-])s1 + phenyl radical, [c]1ccccc1 | 87.1
C-C: O=[N+]([O-])c1cc[c]s1 + benzyl radical, [CH2]c1ccccc1 | 96.4
C-H: O=[N+]([O-])c1ccc(Cc2c[c]ccc2)s1 + hydrogen atom, [H] | 112.8
C-H: O=[N+]([O-])c1ccc(Cc2[c]cccc2)s1 + hydrogen atom, [H] | 112.9
C-H: O=[N+]([O-])c1ccc(Cc2cc[c]cc2)s1 + hydrogen atom, [H] | 113.1
C-H: O=[N+]([O-])c1c[c]c(Cc2ccccc2)s1 + hydrogen atom, [H] | 116.0
C-H: O=[N+]([O-])c1[c]cc(Cc2ccccc2)s1 + hydrogen atom, [H] | 118.1

**O=[N+]([O-])c1ccc(Cl)s1**

C-N: O=[N+][O-] + Clc1cc[c]s1 | 74.0
C-Cl: O=[N+]([O-])c1cc[c]s1 + chlorine atom, [Cl] | 97.2
C-H: O=[N+]([O-])c1c[c]c(Cl)s1 + hydrogen atom, [H] | 117.7
C-H: O=[N+]([O-])c1[c]cc(Cl)s1 + hydrogen atom, [H] | 118.5